Reaction enthalpies from bond strengths (computed, isolated molecules, 298.15 K, bond dissociation enthalpies in kcal/mol, ±0.5 kcal/mol)

COC(=O)n1ccnn1 + hydrogen chloride, Cl → COC(=O)Cl + c1c[nH]nn1
Broken: C-N in COC(=O)n1ccnn1 98.1, Cl-H in hydrogen chloride, Cl 103.0
Formed: C-Cl in COC(=O)Cl 86.0, N-H in c1c[nH]nn1 108.4
ΔH = 201.1 - 194.4 = 6.7 kcal/mol